Geometry (computed, gas phase, Å, at the energy minimum)

C1CC[C@@H]2CCCC[C@@H]3CCC[C@@]23CC1, C15H26:

41
C15H26
H -2.599 0.519 1.480
C 1.564 1.462 -0.333
C -2.723 -0.094 -0.572
H 2.244 -2.100 1.349
H -1.747 -0.960 1.119
H 1.105 2.454 -0.295
C 0.437 0.408 -0.286
H 0.993 1.329 -3.461
H -2.812 0.878 -1.066
H -2.889 -1.451 -2.229
H 1.787 -1.187 -0.740
H 0.248 -1.737 -0.133
H 1.042 -1.940 3.331
H 2.255 1.398 0.507
C 2.274 1.269 -1.675
H -0.950 1.860 0.327
C -2.126 -1.132 -1.518
H -0.184 -2.068 2.103
H -1.887 -2.017 -0.922
C -0.661 0.868 0.698
C -1.950 0.044 0.738
C 1.205 0.679 -2.612
H 3.110 0.579 -1.567
H -0.793 1.821 2.612
H -1.190 -0.396 -3.315
C -0.065 -0.126 3.056
C 1.628 -1.199 1.401
C 0.586 -1.401 2.499
H -1.068 -0.376 3.406
H 0.842 1.563 2.079
H 1.536 -0.275 -3.025
C 1.022 -0.978 0.014
H 2.309 -0.386 1.666
C -0.139 1.091 2.127
H -0.226 -1.552 -2.444
H -3.741 -0.406 -0.328
C -0.884 -0.691 -2.307
H 2.686 2.205 -2.048
H 0.487 0.191 3.944
H -0.663 1.382 -1.824
C -0.060 0.470 -1.755

Rotational constants (GHz): 0.775, 0.605, 0.448

C1CC[C@@H]2CCCC[C@H]3CCC[C@@]23CC1, C15H26:

41
C15H26
H -1.451 2.694 2.604
C 0.112 1.190 -0.155
H 1.907 -0.326 1.153
C 1.889 -0.746 -1.651
H -1.544 -1.819 0.072
C 0.978 -2.276 1.231
H 0.972 2.108 -3.417
H -0.151 -1.370 -1.781
H 1.716 -3.086 -0.669
H -2.577 0.707 3.334
H -1.348 -1.159 2.472
H -3.158 1.165 1.748
H -0.865 0.936 -2.078
H 2.536 -0.258 -0.916
C 0.829 -2.594 -0.271
H -0.471 3.095 0.569
H 1.950 2.109 -1.964
H -0.494 2.589 -1.658
C -1.151 1.764 2.115
H -0.003 -3.277 -0.438
C -1.453 -0.770 0.359
C 0.913 -0.751 1.312
H 2.616 0.270 -3.395
H -2.091 -0.221 -0.340
C -2.016 -0.648 1.777
H -1.820 2.093 0.120
C 0.594 -1.243 -0.990
C -0.860 2.077 0.648
H 0.160 -2.721 1.798
H 0.573 -0.396 2.281
C 1.676 0.172 -2.847
H 1.127 1.497 0.120
H -0.251 1.430 2.633
C -0.093 1.573 -1.633
H -2.956 -1.205 1.812
C 1.165 1.558 -2.493
H 0.968 -0.309 -3.529
H 2.441 -1.622 -2.000
C 0.015 -0.329 0.134
C -2.291 0.764 2.282
H 1.904 -2.668 1.649

Rotational constants (GHz): 0.856, 0.568, 0.399